Reaction enthalpies from bond strengths (calculated, gas phase, 298.15 K, bond dissociation enthalpies in kcal/mol, from a machine-learned potential, ±0.5 kcal/mol)

N#CCC(=O)C(F)(F)F + [H][H] -> O=CC(F)(F)F + CC#N: ΔH -8.9 kcal/mol
  broken: C-C in N#CCC(=O)C(F)(F)F 75.7, H-H in [H][H] 104.1
  formed: C-H in O=CC(F)(F)F 92.4, C-H in CC#N 96.3

N#CCC(=O)CB(O)O + N -> NB(O)O + CC(=O)CC#N: ΔH -16.3 kcal/mol
  broken: B-C in N#CCC(=O)CB(O)O 101.0, N-H in N 107.2
  formed: B-N in NB(O)O 128.7, C-H in CC(=O)CC#N 95.8

N#CCC(=O)CC(F)(F)F + Cl -> FC(F)(F)CCl + N#CCC=O: ΔH 14.3 kcal/mol
  broken: C-C in N#CCC(=O)CC(F)(F)F 84.7, Cl-H in Cl 103.0
  formed: C-Cl in FC(F)(F)CCl 82.6, C-H in N#CCC=O 90.8

N#CCC(=O)CC=O + Br -> N#CCBr + O=CCC=O: ΔH 16.1 kcal/mol
  broken: C-C in N#CCC(=O)CC=O 76.0, Br-H in Br 87.2
  formed: C-Br in N#CCBr 58.0, C-H in O=CCC=O 89.1

N#CCC(=O)CO + ClCl -> N#CCCl + O=C(Cl)CO: ΔH -21.8 kcal/mol
  broken: C-C in N#CCC(=O)CO 76.3, Cl-Cl in ClCl 57.8
  formed: C-Cl in N#CCCl 71.1, C-Cl in O=C(Cl)CO 84.8

N#Cc1ccc(CC(=O)S)cc1 + ClCl -> Cl + N#Cc1ccc(CC(=O)S)cc1Cl: ΔH -27.2 kcal/mol
  broken: H-C in N#Cc1ccc(CC(=O)S)cc1 114.6, Cl-Cl in ClCl 57.8
  formed: H-Cl in Cl 103.0, C-Cl in N#Cc1ccc(CC(=O)S)cc1Cl 96.6